## Electron affinities of radicals, computed (isolated molecules, 298.15 K, machine-learned potential, ±0.02 eV)

radical: anion | electron affinity (eV)
[CH2]C(=O)OCC=CBr: [CH2-]C(=O)OCC=CBr | 2.000
[NH]CC1CC(Br)CO1: [NH-]CC1CC(Br)CO1 | 1.280
[C]#CCC(N)CN: [C-]#CCC(N)CN | 3.124
C#CCC([NH])CN: C#CCC([NH-])CN | 1.314
C#CCC(N)C[NH]: C#CCC(N)C[NH-] | 1.099
C[CH]C(=O)C(=O)CO: C[CH-]C(=O)C(=O)CO | 2.540
CCC(=O)C(=O)[CH]O: CCC(=O)C(=O)[CH-]O | 2.041
CCC(=O)C(=O)C[O]: CCC(=O)C(=O)C[O-] | 2.786